**Computed bonds broken and formed (gas phase, 298.15 K, bond dissociation enthalpies in kcal/mol, machine-learned potential, ±0.7 kcal/mol)**

C(=CC1CCCO1)c1ccc2ccccc2n1 + hydrogen sulfide (S) → Sc1ccc2ccccc2n1 + C=CC1CCCO1
Broken: C-C in C(=CC1CCCO1)c1ccc2ccccc2n1 113.3, S-H in hydrogen sulfide (S) 90.9
Formed: C-S in Sc1ccc2ccccc2n1 84.6, C-H in C=CC1CCCO1 111.6
ΔH = 204.2 - 196.2 = 8.0 kcal/mol